**Reaction energies (calculated, isolated molecules, 298.15 K, ±0.03 eV)**

| reaction | type | ΔH (eV) | ΔG (eV) | log10 K |
| --- | --- | --- | --- | --- |
| Clc1cc(Br)no1 + O[N+](=O)[O-] → O=[N+]([O-])c1c(Br)noc1Cl + O | nitration of the aromatic ring with nitric acid | -0.790 | -0.730 | 12.3 |
| Clc1cc(Br)no1 + Cl → Clc1cc(Cl)on1 + Br | exchange of bromine for chlorine | 0.045 | 0.046 | -0.8 |